## Tautomers (calculated, isolated molecules, 298.15 K, machine-learned potential, ±0.6 kcal/mol)

| tautomer A | tautomer B | ΔH (A to B) (kcal/mol) | ΔG (A to B) (kcal/mol) |
| --- | --- | --- | --- |
| CCC1=CC2=CC=CC(C(N)=O)C2=N1 | CCc1cc2cccc(C(N)=O)c2[nH]1 | -36.3 | -36.1 |
| CCc1cc2cccc(C(=N)O)c2[nH]1 | CCc1cc2cccc(C(N)=O)c2[nH]1 | -13.5 | -13.9 |
| CCC1=CC2=CC=CC(C(=N)O)C2=N1 | CCc1cc2cccc(C(N)=O)c2[nH]1 | -48.7 | -48.8 |
| CCC1=Cc2cccc(=CO)c2=N1 | CCc1cc2cccc(C=O)c2[nH]1 | -22.1 | -22.5 |
| CCC1=CC2=CC=CC(C=O)C2=N1 | CCc1cc2cccc(C=O)c2[nH]1 | -42.4 | -41.4 |
| C=C(O)Nc1cccc2cc(CC)[nH]c12 | CCc1cc2cccc(NC(C)=O)c2[nH]1 | -25.1 | -25.6 |
| CCc1cc2cccc(N=C(C)O)c2[nH]1 | CCc1cc2cccc(NC(C)=O)c2[nH]1 | -11.5 | -11.7 |